Bond lengths and angles of CO[C@H]1COC[C@H](Br)[C@H]1C(F)(F)F (calculated, isolated molecules, atoms numbered as in the SMILES, hydrogens last)

| bond | length (Å) |
| --- | --- |
| C1-O2 | 1.412 |
| O2-C3 | 1.408 |
| C3-C4 | 1.523 |
| C4-O5 | 1.410 |
| O5-C6 | 1.411 |
| C6-C7 | 1.522 |
| C7-Br8 | 1.946 |
| C7-C9 | 1.523 |
| C9-C10 | 1.525 |
| C10-F11 | 1.341 |
| C10-F12 | 1.331 |
| C10-F13 | 1.338 |
| C9-C3 | 1.533 |

| angle | value (degrees) |
| --- | --- |
| C1-O2-C3 | 113.5 |
| O2-C3-C4 | 112.6 |
| O2-C3-C9 | 106.9 |
| C4-C3-C9 | 109.4 |
| C3-C4-O5 | 111.8 |
| C4-O5-C6 | 111.2 |
| O5-C6-C7 | 111.1 |
| C6-C7-Br8 | 106.8 |
| C6-C7-C9 | 109.9 |
| Br8-C7-C9 | 112.7 |
| C7-C9-C10 | 114.0 |
| C7-C9-C3 | 108.2 |
| C10-C9-C3 | 111.3 |
| C9-C10-F11 | 111.1 |